Bonds broken and formed, calculated (gas phase, 298.15 K, bond dissociation enthalpies in kcal/mol, ±0.5 kcal/mol):

N#Cc1cccc(CCC(=O)O)c1 + [H][H] -> Cc1cccc(C#N)c1 + CC(=O)O; broken C-C in N#Cc1cccc(CCC(=O)O)c1 74.8, H-H in [H][H] 104.1; formed C-H in Cc1cccc(C#N)c1 90.1, C-H in CC(=O)O 98.6; ΔH 178.9 - 188.7 = -9.8 kcal/mol

COC(=O)C(Br)CCN + [H][H] -> COC=O + NCCCBr; broken C-C in COC(=O)C(Br)CCN 89.7, H-H in [H][H] 104.1; formed C-H in COC=O 99.4, C-H in NCCCBr 98.8; ΔH 193.8 - 198.2 = -4.4 kcal/mol

CC(=O)CC(F)(F)F + BrBr -> Br + O=C(CBr)CC(F)(F)F; broken H-C in CC(=O)CC(F)(F)F 96.1, Br-Br in BrBr 46.0; formed H-Br in Br 87.2, C-Br in O=C(CBr)CC(F)(F)F 61.6; ΔH 142.1 - 148.8 = -6.7 kcal/mol

CC(=O)Nc1cccc(OCC(C)(C)C)c1 + O -> CC(=O)NO + CC(C)(C)COc1ccccc1; broken N-C in CC(=O)Nc1cccc(OCC(C)(C)C)c1 110.2, O-H in O 118.6; formed N-O in CC(=O)NO 70.3, C-H in CC(C)(C)COc1ccccc1 112.3; ΔH 228.8 - 182.6 = 46.2 kcal/mol